## Conformers, calculated (gas phase, atoms numbered as in the SMILES, hydrogens last, machine-learned potential, ±0.004 eV)

### CC(C)c1nc[nH]n1

conformer: shape, ΔE (eV)
- 1: C1-C2-C4-N5 62°, 0.000
- 2: C1-C2-C4-N5 -118°, 0.038

### COc1ccc(C(N)=O)cc1N

- 1: C1-O2-C3-C4 0°; C5-C6-C7-N8 -20°; C6-C7-N8-H18 -24°; C10-C11-N12-H21 159°, 0.000
- 2: C1-O2-C3-C4 0°; C5-C6-C7-N8 13°; C6-C7-N8-H18 171°; C10-C11-N12-H21 160°, 0.006
- 3: C1-O2-C3-C4 -1°; C5-C6-C7-N8 -160°; C6-C7-N8-H18 25°; C10-C11-N12-H21 161°, 0.020
- 4: C1-O2-C3-C4 1°; C5-C6-C7-N8 164°; C6-C7-N8-H18 -23°; C10-C11-N12-H21 162°, 0.028
- 5: C1-O2-C3-C4 -93°; C5-C6-C7-N8 18°; C6-C7-N8-H18 172°; C10-C11-N12-H21 -155°, 0.103

### C#C[C@H]1CCc2cnnnc21

- 1: differs in other angles, 0.000
- 2: differs in other angles, 0.014

### COC(=O)O[C@H](/C(=C(\S)c1ncco1)C1CC1)c1ccn[nH]1

- 1: C1-O2-C3-O4 1°; O2-C3-O5-C6 -176°; C3-O5-C6-C7 -149°; O5-C6-C7-C8 144°; C7-C8-S9-H27 169°, 0.000
- 2: C1-O2-C3-O4 0°; O2-C3-O5-C6 174°; C3-O5-C6-C7 -70°; O5-C6-C7-C8 -41°; C7-C8-S9-H27 17°, 0.035
- 3: C1-O2-C3-O4 -1°; O2-C3-O5-C6 175°; C3-O5-C6-C7 -85°; O5-C6-C7-C8 121°; C7-C8-S9-H27 -36°, 0.036
- 4: C1-O2-C3-O4 2°; O2-C3-O5-C6 178°; C3-O5-C6-C7 -68°; O5-C6-C7-C8 -40°; C7-C8-S9-H27 179°, 0.044
- 5: C1-O2-C3-O4 1°; O2-C3-O5-C6 -178°; C3-O5-C6-C7 -142°; O5-C6-C7-C8 24°; C7-C8-S9-H27 160°, 0.105

### CN(c1c[nH]nn1)C1(NS(=O)(=O)[C@H]2CS[C@H](C(N)=O)C2)NCCN1

- 1: C1-N2-C3-C4 -172°; C1-N2-C8-N9 -142°; N2-C8-N9-S10 63°; C8-N9-S10-O11 145°; N9-S10-C13-C14 172°; hydrogen bond N5-H···O19 2.29 Å; hydrogen bond N21-H···O12 2.28 Å, 0.000
- 2: C1-N2-C3-C4 -135°; C1-N2-C8-N9 52°; N2-C8-N9-S10 59°; C8-N9-S10-O11 -78°; N9-S10-C13-C14 152°, 0.154
- 3: C1-N2-C3-C4 -171°; C1-N2-C8-N9 -110°; N2-C8-N9-S10 83°; C8-N9-S10-O11 99°; N9-S10-C13-C14 -93°; hydrogen bond N5-H···O19 2.12 Å, 0.187
- 4: C1-N2-C3-C4 5°; C1-N2-C8-N9 -105°; N2-C8-N9-S10 70°; C8-N9-S10-O11 95°; N9-S10-C13-C14 60°; hydrogen bond N24-H···N7 2.17 Å, 0.257

### CN(c1c[nH]nn1)C1(NS(=O)(=O)[C@H]2CS[C@@H](C(N)=O)C2)NCCN1

- 1: C1-N2-C3-C4 -25°; C1-N2-C8-N9 -79°; N2-C8-N9-S10 177°; C8-N9-S10-O11 -47°; N9-S10-C13-C14 -87°; hydrogen bond N21-H···N7 2.21 Å; hydrogen bond N24-H···O11 2.10 Å, 0.000
- 2: C1-N2-C3-C4 177°; C1-N2-C8-N9 -75°; N2-C8-N9-S10 -178°; C8-N9-S10-O11 159°; N9-S10-C13-C14 -179°; hydrogen bond N24-H···O12 2.05 Å, 0.003
- 3: C1-N2-C3-C4 -139°; C1-N2-C8-N9 79°; N2-C8-N9-S10 60°; C8-N9-S10-O11 17°; N9-S10-C13-C14 178°, 0.047
- 4: C1-N2-C3-C4 -11°; C1-N2-C8-N9 -76°; N2-C8-N9-S10 131°; C8-N9-S10-O11 -54°; N9-S10-C13-C14 57°; hydrogen bond N21-H···N7 2.05 Å, 0.052
- 5: C1-N2-C3-C4 -10°; C1-N2-C8-N9 -62°; N2-C8-N9-S10 -50°; C8-N9-S10-O11 -176°; N9-S10-C13-C14 -178°; hydrogen bond N24-H···N7 1.98 Å, 0.068